## Conformers of C[C@@H]1CCNC[C@@H]1CC[C@@H]1CCNC1, computed (isolated molecules, atoms numbered as in the SMILES, hydrogens last, from a machine-learned potential, ±0.4 kJ/mol)

{"conformer": "1", "shape": "C6-C7-C8-C9 178°; C7-C8-C9-C10 -58°; C8-C9-C10-C11 -59°; C1 on C2 axial; C8 on C7 equatorial", "energy_above_the_lowest_kj_per_mol": 0.00}
{"conformer": "2", "shape": "C6-C7-C8-C9 176°; C7-C8-C9-C10 -174°; C8-C9-C10-C11 -65°; C1 on C2 axial; C8 on C7 equatorial", "energy_above_the_lowest_kj_per_mol": 1.47}
{"conformer": "3", "shape": "C6-C7-C8-C9 72°; C7-C8-C9-C10 178°; C8-C9-C10-C11 -65°; C1 on C2 axial; C8 on C7 equatorial", "energy_above_the_lowest_kj_per_mol": 1.70}
{"conformer": "4", "shape": "C6-C7-C8-C9 178°; C7-C8-C9-C10 -63°; C8-C9-C10-C11 -159°; C1 on C2 axial; C8 on C7 equatorial", "energy_above_the_lowest_kj_per_mol": 5.72}
{"conformer": "5", "shape": "C6-C7-C8-C9 176°; C7-C8-C9-C10 -169°; C8-C9-C10-C11 67°; C1 on C2 axial; C8 on C7 equatorial", "energy_above_the_lowest_kj_per_mol": 6.51}